# Enthalpies of homolysis, computed (gas phase, 298.15 K, ±0.03 eV)

## COc1ncc(SC)cn1

bond: radicals formed; enthalpy of homolysis (eV)
C-O: methoxy radical (C[O]) + CSc1cn[c]nc1; 4.680
C-H: COc1n[c]c(SC)cn1 + hydrogen atom ([H]); 4.616
C-H: [CH2]Oc1ncc(SC)cn1 + hydrogen atom ([H]); 4.291
C-H: [CH2]Sc1cnc(OC)nc1 + hydrogen atom ([H]); 4.099
C-S: COc1nc[c]cn1 + C[S]; 3.835
C-O: methyl radical ([CH3]) + CSc1cnc([O])nc1; 3.164
C-S: COc1ncc([S])cn1 + methyl radical ([CH3]); 2.856

## N#CC(Cc1ccc(C(F)(F)F)cc1)C1CO1

C-F: N#CC(Cc1ccc([C](F)F)cc1)C1CO1 + fluorine atom ([F]); 5.203
C-C: [C]#N + FC(F)(F)c1ccc(C[CH]C2CO2)cc1; 5.062
C-H: N#CC(Cc1c[c]c(C(F)(F)F)cc1)C1CO1 + hydrogen atom ([H]); 4.956
C-H: N#CC(Cc1[c]cc(C(F)(F)F)cc1)C1CO1 + hydrogen atom ([H]); 4.925
C-C: N#CC(Cc1cc[c]cc1)C1CO1 + F[C](F)F; 4.795
C-C: [CH2]C(C#N)C1CO1 + FC(F)(F)c1cc[c]cc1; 4.559
C-H: N#CC(Cc1ccc(C(F)(F)F)cc1)C1[CH]O1 + hydrogen atom ([H]); 4.534
C-H: N#CC(Cc1ccc(C(F)(F)F)cc1)[C]1CO1 + hydrogen atom ([H]); 4.503
C-H: N#CC([CH]c1ccc(C(F)(F)F)cc1)C1CO1 + hydrogen atom ([H]); 3.950
C-H: N#C[C](Cc1ccc(C(F)(F)F)cc1)C1CO1 + hydrogen atom ([H]); 3.882
C-C: N#C[CH]Cc1ccc(C(F)(F)F)cc1 + [CH]1CO1; 3.843
C-C: N#C[CH]C1CO1 + [CH2]c1ccc(C(F)(F)F)cc1; 2.994

## COC(=O)C#Cc1nc(S(=O)(=O)CC#N)ns1

C-C: [C]#CC(=O)OC + N#CCS(=O)(=O)c1n[c]sn1; 6.026
C-C: CO[C]=O + [C]#Cc1nc(S(=O)(=O)CC#N)ns1; 5.337
C-C: [CH2]S(=O)(=O)c1nsc(C#CC(=O)OC)n1 + [C]#N; 5.090
C-H: [CH2]OC(=O)C#Cc1nc(S(=O)(=O)CC#N)ns1 + hydrogen atom ([H]); 4.334
C-H: COC(=O)C#Cc1nc(S(=O)(=O)[CH]C#N)ns1 + hydrogen atom ([H]); 4.216
C-O: methoxy radical (C[O]) + N#CCS(=O)(=O)c1nsc(C#C[C]=O)n1; 4.066
C-O: methyl radical ([CH3]) + N#CCS(=O)(=O)c1nsc(C#CC([O])=O)n1; 3.915
C-S: COC(=O)C#Cc1n[c]ns1 + N#CC[S](=O)=O; 3.358
C-S: COC(=O)C#Cc1nc([S](=O)=O)ns1 + [CH2]C#N; 2.627

## CCc1cccc(OCOC)c1

C-H: CCc1cc[c]c(OCOC)c1 + hydrogen atom ([H]); 4.924
C-H: CCc1[c]ccc(OCOC)c1 + hydrogen atom ([H]); 4.919
C-H: CCc1[c]c(OCOC)ccc1 + hydrogen atom ([H]); 4.897
C-H: CCc1c[c]cc(OCOC)c1 + hydrogen atom ([H]); 4.873
C-C: ethyl radical ([CH2]C) + COCOc1c[c]ccc1; 4.424
C-H: [CH2]Cc1cccc(OCOC)c1 + hydrogen atom ([H]); 4.410
C-O: CCc1c[c]ccc1 + COC[O]; 4.353
C-H: [CH2]OCOc1cccc(CC)c1 + hydrogen atom ([H]); 4.231
C-H: CCc1cccc(O[CH]OC)c1 + hydrogen atom ([H]); 4.227
C-O: [CH2]Oc1cccc(CC)c1 + methoxy radical (C[O]); 3.871
C-H: C[CH]c1cccc(OCOC)c1 + hydrogen atom ([H]); 3.781
C-O: CCc1cccc(OC[O])c1 + methyl radical ([CH3]); 3.643
C-C: methyl radical ([CH3]) + [CH2]c1cccc(OCOC)c1; 3.360
C-O: CCc1cccc([O])c1 + [CH2]OC; 2.991